Conformers of COC(=O)c1ccnc([C@@H](C)C2(SCc3ccccn3)CC2)n1 (calculated, isolated molecules, atoms numbered as in the SMILES, hydrogens last, machine-learned potential, ±0.1 kcal/mol)

conformer	shape	relative energy (kcal/mol)
1	C1-O2-C3-O4 -5°; O2-C3-C5-C6 -178°; N8-C9-C10-C11 12°; C9-C10-C12-S13 -64°; C10-C12-S13-C14 93°	0.00
2	C1-O2-C3-O4 -1°; O2-C3-C5-C6 174°; N8-C9-C10-C11 144°; C9-C10-C12-S13 -85°; C10-C12-S13-C14 76°	0.57
3	C1-O2-C3-O4 0°; O2-C3-C5-C6 -176°; N8-C9-C10-C11 125°; C9-C10-C12-S13 89°; C10-C12-S13-C14 -72°	1.94
4	C1-O2-C3-O4 0°; O2-C3-C5-C6 -169°; N8-C9-C10-C11 154°; C9-C10-C12-S13 -73°; C10-C12-S13-C14 126°	2.97
5	C1-O2-C3-O4 0°; O2-C3-C5-C6 -2°; N8-C9-C10-C11 136°; C9-C10-C12-S13 162°; C10-C12-S13-C14 -69°	3.32